**Reaction thermochemistry (calculated, gas phase, 298.15 K, from a machine-learned potential, ±0.7 kcal/mol)**

reaction,heat of reaction (kcal/mol),Gibbs energy of reaction (kcal/mol)
NC(=O)c1cccnc1Cc1ccccc1 + C -> Cc1cccnc1Cc1ccccc1 + NC=O,6.8,3.8
NC(=O)c1cccnc1S + O[N+](=O)[O-] -> NC(=O)c1ccc([N+](=O)[O-])nc1S + O,-27.4,-26.0
NC(=O)c1ncccc1-c1ccccc1 + O[N+](=O)[O-] -> NC(=O)c1nc([N+](=O)[O-])ccc1-c1ccccc1 + O,-28.7,-27.3
NC(=O)c1ncccc1Br + O[N+](=O)[O-] -> NC(=O)c1nccc([N+](=O)[O-])c1Br + O,-20.6,-19.4
NC(=O)c1ncccc1C1CC1 + [H][H] -> CCCc1cccnc1C(N)=O,-37.5,-29.8
NC(=O)c1ncccc1Cc1ccccc1 + C -> Cc1ccccc1 + Cc1cccnc1C(N)=O,2.4,-0.8
NC(=O)c1ncccc1Cl + ClCl -> NC(=O)c1ncc(Cl)cc1Cl + Cl,-27.7,-27.3
NC(=O)c1ncccc1N + ClCl -> NC(=O)c1nc(Cl)ccc1N + Cl,-30.3,-29.9
NC(=O)c1ncccc1[N+](=O)[O-] + ClCl -> NC(=O)c1nc(Cl)ccc1[N+](=O)[O-] + Cl,-29.3,-28.8
NCc1cccnc1Br + O[N+](=O)[O-] -> NCc1c([N+](=O)[O-])ccnc1Br + O,-24.8,-23.3
NCc1cccnc1C(=O)O + CN -> CNC(=O)c1ncccc1CN + O,-9.0,-8.5
NCc1cccnc1C1CC1 + [H][H] -> CC(C)c1ncccc1CN,-35.3,-27.4